Reaction energies (calculated, gas phase, 298.15 K, machine-learned potential, ±3 kJ/mol):

reaction                                                                                         type                                             ΔH (kJ/mol)  ΔG (kJ/mol)  log10 K
Nc1cccc(NC(=O)CBr)c1 + nitric acid, O[N+](=O)[O-] → Nc1cc(NC(=O)CBr)ccc1[N+](=O)[O-] + water, O  nitration of the aromatic ring with nitric acid  -138.3       -131.9       23.1
Nc1cccc(NC(=O)CBr)c1 + chlorine, ClCl → Nc1cccc(NC(=O)C(Cl)Br)c1 + hydrogen chloride, Cl         chlorination of a saturated carbon               -98.4        -94.5        16.6